Calculated electron affinities of radicals (gas phase, 298.15 K, machine-learned potential, ±0.5 kcal/mol)

{"radical": "C=CC(=O)[CH]CC(=O)CO", "anion": "C=CC(=O)[CH-]CC(=O)CO", "electron_affinity_kcal_per_mol": 62.0}
{"radical": "C=CC(=O)C[CH]C(=O)CO", "anion": "C=CC(=O)C[CH-]C(=O)CO", "electron_affinity_kcal_per_mol": 52.5}
{"radical": "C=CC(=O)CCC(=O)[CH]O", "anion": "C=CC(=O)CCC(=O)[CH-]O", "electron_affinity_kcal_per_mol": 40.6}
{"radical": "C=CC(=O)CCC(=O)C[O]", "anion": "C=CC(=O)CCC(=O)C[O-]", "electron_affinity_kcal_per_mol": 57.7}